**Calculated proton affinities (gas phase, 298.15 K, machine-learned potential, ±1.9 kJ/mol)**

**FCC1OC1C1CO1**

ion formed: atom | proton affinity (kJ/mol)
FCC1[OH+]C1C1CO1: O | 811.3
FCC1OC1C1C[OH+]1: O | 802.4

**N#CC1OC1CF**

[NH+]#CC1OC1CF: N | 771.6
N#CC1[OH+]C1CF: O | 711.3